Conformers (calculated, isolated molecules, atoms numbered as in the SMILES, hydrogens last, ±0.004 eV)

COCC(=O)C[C@@H](O)OC(C)=O

conformer  shape                                                                                                                          relative energy (eV)
1          C1-O2-C3-C4 -180°; O2-C3-C4-O5 -172°; C3-C4-C6-C7 172°; C4-C6-C7-O8 170°; C6-C7-O8-H21 -173°; hydrogen bond O8-H···O12 2.16 Å  0.000
2          C1-O2-C3-C4 -75°; O2-C3-C4-O5 1°; C3-C4-C6-C7 -111°; C4-C6-C7-O8 65°; C6-C7-O8-H21 -172°; hydrogen bond O8-H···O12 2.14 Å      0.021
3          C1-O2-C3-C4 75°; O2-C3-C4-O5 -2°; C3-C4-C6-C7 -106°; C4-C6-C7-O8 66°; C6-C7-O8-H21 -171°; hydrogen bond O8-H···O12 2.14 Å      0.035
4          C1-O2-C3-C4 74°; O2-C3-C4-O5 3°; C3-C4-C6-C7 -140°; C4-C6-C7-O8 -60°; C6-C7-O8-H21 45°; hydrogen bond O8-H···O5 1.95 Å         0.082
5          C1-O2-C3-C4 178°; O2-C3-C4-O5 -5°; C3-C4-C6-C7 140°; C4-C6-C7-O8 177°; C6-C7-O8-H21 -173°; hydrogen bond O8-H···O12 2.16 Å     0.092

COC[C@@H](O)CC(=O)Cc1ccc(OC)cc1

conformer  shape                                                                                                                       relative energy (eV)
1          C1-O2-C3-C4 -177°; O2-C3-C4-O5 -177°; C3-C4-O5-H24 75°; C3-C4-C6-C7 -59°; C4-C6-C7-O8 -34°; hydrogen bond O5-H···O8 2.02 Å  0.000
2          C1-O2-C3-C4 -176°; O2-C3-C4-O5 57°; C3-C4-O5-H24 -45°; C3-C4-C6-C7 -61°; C4-C6-C7-O8 88°; hydrogen bond O5-H···O2 2.20 Å    0.009
3          C1-O2-C3-C4 -75°; O2-C3-C4-O5 -178°; C3-C4-O5-H24 -178°; C3-C4-C6-C7 178°; C4-C6-C7-O8 14°; hydrogen bond O5-H···O8 2.09 Å  0.016
4          C1-O2-C3-C4 82°; O2-C3-C4-O5 55°; C3-C4-O5-H24 -41°; C3-C4-C6-C7 71°; C4-C6-C7-O8 15°; hydrogen bond O5-H···O2 2.25 Å       0.039
5          C1-O2-C3-C4 -87°; O2-C3-C4-O5 72°; C3-C4-O5-H24 -178°; C3-C4-C6-C7 178°; C4-C6-C7-O8 14°; hydrogen bond O5-H···O8 2.04 Å    0.053

COCCC(=O)C[C@@H](O)C(N)=O

conformer  shape                                                                                                                                                        relative energy (eV)
1          C1-O2-C3-C4 -178°; O2-C3-C4-C5 60°; C3-C4-C5-O6 73°; C4-C5-C7-C8 172°; C5-C7-C8-O9 60°; hydrogen bond O9-H···O6 2.04 Å                                       0.000
2          C1-O2-C3-C4 -177°; O2-C3-C4-C5 63°; C3-C4-C5-O6 61°; C4-C5-C7-C8 -168°; C5-C7-C8-O9 -60°; hydrogen bond O9-H···O6 1.98 Å                                     0.005
3          C1-O2-C3-C4 179°; O2-C3-C4-C5 -56°; C3-C4-C5-O6 138°; C4-C5-C7-C8 -165°; C5-C7-C8-O9 156°; hydrogen bond O9-H···O12 1.92 Å; hydrogen bond N11-H···O6 1.98 Å  0.017
4          C1-O2-C3-C4 180°; O2-C3-C4-C5 -180°; C3-C4-C5-O6 8°; C4-C5-C7-C8 -165°; C5-C7-C8-O9 156°; hydrogen bond O9-H···O12 1.93 Å; hydrogen bond N11-H···O6 1.98 Å   0.029
5          C1-O2-C3-C4 -69°; O2-C3-C4-C5 -48°; C3-C4-C5-O6 126°; C4-C5-C7-C8 -146°; C5-C7-C8-O9 -66°; hydrogen bond O9-H···O6 1.97 Å                                    0.035

COCCC(=O)C[C@@H](O)CC(C)=O

conformer  shape                                                                                                                        relative energy (eV)
1          C1-O2-C3-C4 -179°; O2-C3-C4-C5 -179°; C3-C4-C5-O6 -3°; C4-C5-C7-C8 169°; C5-C7-C8-O9 63°; hydrogen bond O9-H···O6 2.07 Å     0.000
2          C1-O2-C3-C4 -178°; O2-C3-C4-C5 57°; C3-C4-C5-O6 -151°; C4-C5-C7-C8 86°; C5-C7-C8-O9 -61°; hydrogen bond O9-H···O13 2.00 Å    0.012
3          C1-O2-C3-C4 -180°; O2-C3-C4-C5 180°; C3-C4-C5-O6 -6°; C4-C5-C7-C8 168°; C5-C7-C8-O9 62°; hydrogen bond O9-H···O6 2.05 Å      0.022
4          C1-O2-C3-C4 66°; O2-C3-C4-C5 46°; C3-C4-C5-O6 -127°; C4-C5-C7-C8 85°; C5-C7-C8-O9 -64°; hydrogen bond O9-H···O13 2.03 Å      0.045
5          C1-O2-C3-C4 179°; O2-C3-C4-C5 -178°; C3-C4-C5-O6 -79°; C4-C5-C7-C8 -173°; C5-C7-C8-O9 168°; hydrogen bond O9-H···O13 2.06 Å  0.049

COCCC(=O)CC(O)O

conformer  shape                                                                                                                       relative energy (eV)
1          C1-O2-C3-C4 -179°; O2-C3-C4-C5 -179°; C3-C4-C5-O6 -1°; C4-C5-C7-C8 122°; C5-C7-C8-O9 64°; hydrogen bond O9-H···O6 1.97 Å    0.000
2          C1-O2-C3-C4 168°; O2-C3-C4-C5 -79°; C3-C4-C5-O6 -111°; C4-C5-C7-C8 -128°; C5-C7-C8-O9 60°; hydrogen bond O10-H···O6 1.94 Å  0.011
3          C1-O2-C3-C4 179°; O2-C3-C4-C5 -61°; C3-C4-C5-O6 -93°; C4-C5-C7-C8 120°; C5-C7-C8-O9 64°; hydrogen bond O9-H···O6 1.98 Å     0.025
4          C1-O2-C3-C4 -178°; O2-C3-C4-C5 -50°; C3-C4-C5-O6 134°; C4-C5-C7-C8 -124°; C5-C7-C8-O9 -62°; hydrogen bond O9-H···O6 1.94 Å  0.029
5          C1-O2-C3-C4 -77°; O2-C3-C4-C5 -176°; C3-C4-C5-O6 -1°; C4-C5-C7-C8 -122°; C5-C7-C8-O9 59°; hydrogen bond O10-H···O6 1.97 Å   0.073